Acidities, calculated (isolated molecules, 298.15 K, from a machine-learned potential, ±2 kJ/mol):

CCc1cccc(N)c1O:

ion formed	atom	deprotonation enthalpy (kJ/mol)
CCc1cccc(N)c1[O-]	O	1444
CCc1cccc([NH-])c1O	N	1490

CCc1cccc(NC(C)=O)c1C:

ion formed	atom	deprotonation enthalpy (kJ/mol)
CCc1cccc([N-]C(C)=O)c1C	N	1458
[CH2-]C(=O)Nc1cccc(CC)c1C	C	1539

CCc1cccc(O)c1C(N)=O:

ion formed	atom	deprotonation enthalpy (kJ/mol)
CCc1cccc([O-])c1C(N)=O	O	1401
CCc1cccc(O)c1C([NH-])=O	N	1417

CCc1cccc(OC)c1OC(C)=O:

ion formed	atom	deprotonation enthalpy (kJ/mol)
[CH2-]C(=O)Oc1c(CC)cccc1OC	C	1513

CN(C)c1c(CN)cccc1C1CC1:

ion formed	atom	deprotonation enthalpy (kJ/mol)
CN(C)c1c(C[NH-])cccc1C1CC1	N	1631

CN(C)c1c(CO)cccc1-c1ccccc1:

ion formed	atom	deprotonation enthalpy (kJ/mol)
CN(C)c1c(C[O-])cccc1-c1ccccc1	O	1544

CN(C)c1c(CO)cccc1C1CC1:

ion formed	atom	deprotonation enthalpy (kJ/mol)
CN(C)c1c(C[O-])cccc1C1CC1	O	1554